# Effects of one substituent, calculated (isolated molecules, 298.15 K, ±2 kJ/mol)

## Bond dissociation enthalpy

substituent: molecule | product | bond dissociation enthalpy (kJ/mol)
trifluoromethyl: CC(=O)OCOc1cccc(C(F)(F)F)c1 | CC(=O)OC[O] + FC(F)(F)c1c[c]ccc1 | 420
fluoro: CC(=O)OCOc1cccc(F)c1 | CC(=O)OC[O] + Fc1c[c]ccc1 | 418
methoxycarbonyl: COC(=O)c1cccc(OCOC(C)=O)c1 | COC(=O)c1c[c]ccc1 + CC(=O)OC[O] | 419
formyl: CC(=O)OCOc1cccc(C=O)c1 | CC(=O)OC[O] + O=Cc1c[c]ccc1 | 420
nitro: CC(=O)OCOc1cccc([N+](=O)[O-])c1 | CC(=O)OC[O] + O=[N+]([O-])c1c[c]ccc1 | 421
chloro: CC(=O)OCOc1cccc(Cl)c1 | CC(=O)OC[O] + Clc1c[c]ccc1 | 417
amino: CC(=O)OCOc1cccc(N)c1 | CC(=O)OC[O] + Nc1c[c]ccc1 | 417
acetamido: CC(=O)Nc1cccc(OCOC(C)=O)c1 | CC(=O)Nc1c[c]ccc1 + CC(=O)OC[O] | 419
methylsulfonyl: CC(=O)OCOc1cccc(S(C)(=O)=O)c1 | CC(=O)OC[O] + CS(=O)(=O)c1c[c]ccc1 | 420
carboxy: CC(=O)OCOc1cccc(C(=O)O)c1 | CC(=O)OC[O] + O=C(O)c1c[c]ccc1 | 419
tert-butyl: CC(=O)OCOc1cccc(C(C)(C)C)c1 | CC(=O)OC[O] + CC(C)(C)c1c[c]ccc1 | 418
cyclopropyl: CC(=O)OCOc1cccc(C2CC2)c1 | CC(=O)OC[O] + [c]1cccc(C2CC2)c1 | 417
isopropyl: CC(=O)OCOc1cccc(C(C)C)c1 | CC(=O)OC[O] + CC(C)c1c[c]ccc1 | 418
hydroxy: CC(=O)OCOc1cccc(O)c1 | CC(=O)OC[O] + Oc1c[c]ccc1 | 418
acetoxy: CC(=O)OCOc1cccc(OC(C)=O)c1 | CC(=O)OC[O] + CC(=O)Oc1c[c]ccc1 | 418
cyano: CC(=O)OCOc1cccc(C#N)c1 | CC(=O)OC[O] + N#Cc1c[c]ccc1 | 420
acetyl: CC(=O)OCOc1cccc(C(C)=O)c1 | CC(=O)OC[O] + CC(=O)c1c[c]ccc1 | 419
H: CC(=O)OCOc1ccccc1 | CC(=O)OC[O] + [c]1ccccc1 | 417
methoxy: COc1cccc(OCOC(C)=O)c1 | COc1c[c]ccc1 + CC(=O)OC[O] | 417
methyl: CC(=O)OCOc1cccc(C)c1 | CC(=O)OC[O] + Cc1c[c]ccc1 | 417

fluoro: N#CC(C=O)CF | N#C[C](C=O)CF + [H] | 360
formyl: N#CC(C=O)CC=O | N#C[C](C=O)CC=O + [H] | 361
trifluoromethoxy: N#CC(C=O)COC(F)(F)F | N#C[C](C=O)COC(F)(F)F + [H] | 361
fluoromethyl: N#CC(C=O)CCF | N#C[C](C=O)CCF + [H] | 357
H: CC(C#N)C=O | C[C](C#N)C=O + [H] | 350
ethyl: CCCC(C#N)C=O | CCC[C](C#N)C=O + [H] | 351

## Deprotonation enthalpy

substituent: molecule | product | deprotonation enthalpy (kJ/mol)
cyano: CC(C)CNC(=O)NCC#N | CC(C)CNC(=O)N[CH-]C#N | 1482
nitro: CC(C)CNC(=O)NC[N+](=O)[O-] | CC(C)CNC(=O)N[CH-][N+](=O)[O-] | 1432
carbamoyl: CC(C)CNC(=O)NCC(N)=O | CC(C)CNC(=O)N[CH-]C(N)=O | 1540
methoxycarbonyl: COC(=O)CNC(=O)NCC(C)C | COC(=O)[CH-]NC(=O)NCC(C)C | 1522
acetyl: CC(=O)CNC(=O)NCC(C)C | CC(=O)[CH-]NC(=O)NCC(C)C | 1490
carboxy: CC(C)CNC(=O)NCC(=O)O | CC(C)CNC(=O)N[CH-]C(=O)O | 1508
methylsulfonyl: CC(C)CNC(=O)NCS(C)(=O)=O | CC(C)CNC(=O)N[CH-]S(C)(=O)=O | 1526
formyl: CC(C)CNC(=O)NCC=O | CC(C)CNC(=O)N[CH-]C=O | 1479